# Effects of one substituent, computed (isolated molecules, 298.15 K, machine-learned potential, ±2 kJ/mol)

## Bond dissociation enthalpy

substituent,molecule,product,bond dissociation enthalpy (kJ/mol)
hydroxy,OCC(F)CO,[OH] + [CH2]C(F)CO,396.2
dihydroxyboryl,OCC(F)CB(O)O,[OH] + [CH2]C(F)CB(O)O,399.4
methoxy,COCC(F)CO,[CH2]C(F)COC + [OH],400.9
trifluoromethyl,OCC(F)CC(F)(F)F,[OH] + [CH2]C(F)CC(F)(F)F,401.9
H,CC(F)CO,[CH2]C(C)F + [OH],402.1
tert-butyl,CC(C)(C)CC(F)CO,[CH2]C(F)CC(C)(C)C + [OH],402.1
methoxycarbonyl,COC(=O)CC(F)CO,[CH2]C(F)CC(=O)OC + [OH],402.7
aminomethyl,NCCC(F)CO,[CH2]C(F)CCN + [OH],402.9

substituent,molecule,product,bond dissociation enthalpy (kJ/mol)
2-furyl,NS(=O)(=O)Cc1ccco1,N[S](=O)=O + [CH2]c1ccco1,245.0
vinyl,C=CCS(N)(=O)=O,[CH2]C=C + N[S](=O)=O,253.6
propynyl,CC#CCS(N)(=O)=O,[CH2]C#CC + N[S](=O)=O,257.4
isopropenyl,C=C(C)CS(N)(=O)=O,[CH2]C(=C)C + N[S](=O)=O,260.0
cyano,N#CCS(N)(=O)=O,[CH2]C#N + N[S](=O)=O,261.5
4-chlorophenyl,NS(=O)(=O)Cc1ccc(Cl)cc1,N[S](=O)=O + [CH2]c1ccc(Cl)cc1,263.7
4-methylphenyl,Cc1ccc(CS(N)(=O)=O)cc1,[CH2]c1ccc(C)cc1 + N[S](=O)=O,265.8
4-fluorophenyl,NS(=O)(=O)Cc1ccc(F)cc1,N[S](=O)=O + [CH2]c1ccc(F)cc1,265.9
formyl,NS(=O)(=O)CC=O,N[S](=O)=O + [CH2]C=O,271.0
nitro,NS(=O)(=O)C[N+](=O)[O-],N[S](=O)=O + [CH2][N+](=O)[O-],279.5
methylthio,CSCS(N)(=O)=O,[CH2]SC + N[S](=O)=O,281.0
mercapto,NS(=O)(=O)CS,N[S](=O)=O + [CH2]S,283.3
carboxy,NS(=O)(=O)CC(=O)O,N[S](=O)=O + [CH2]C(=O)O,283.4
acetyl,CC(=O)CS(N)(=O)=O,[CH2]C(C)=O + N[S](=O)=O,284.6
trifluoromethoxy,NS(=O)(=O)COC(F)(F)F,N[S](=O)=O + [CH2]OC(F)(F)F,285.7
chloro,NS(=O)(=O)CCl,N[S](=O)=O + [CH2]Cl,286.1
phenoxy,NS(=O)(=O)COc1ccccc1,N[S](=O)=O + [CH2]Oc1ccccc1,286.3
acetamido,CC(=O)NCS(N)(=O)=O,[CH2]NC(C)=O + N[S](=O)=O,287.5
methoxy,COCS(N)(=O)=O,[CH2]OC + N[S](=O)=O,289.5
bromo,NS(=O)(=O)CBr,N[S](=O)=O + [CH2]Br,292.0
amino,NCS(N)(=O)=O,[CH2]N + N[S](=O)=O,292.5
fluoro,NS(=O)(=O)CF,N[S](=O)=O + [CH2]F,295.1
trifluoromethyl,NS(=O)(=O)CC(F)(F)F,N[S](=O)=O + [CH2]C(F)(F)F,295.7
carbamoyl,NC(=O)CS(N)(=O)=O,[CH2]C(N)=O + N[S](=O)=O,296.7
hydroxy,NS(=O)(=O)CO,N[S](=O)=O + [CH2]O,297.7
oxiranyl,NS(=O)(=O)CC1CO1,N[S](=O)=O + [CH2]C1CO1,303.8
cyclopropyl,NS(=O)(=O)CC1CC1,N[S](=O)=O + [CH2]C1CC1,304.9
chloromethyl,NS(=O)(=O)CCCl,N[S](=O)=O + [CH2]CCl,306.6
difluoromethyl,NS(=O)(=O)CC(F)F,N[S](=O)=O + [CH2]C(F)F,308.5
tert-butyl,CC(C)(C)CS(N)(=O)=O,[CH2]C(C)(C)C + N[S](=O)=O,310.9
fluoromethyl,NS(=O)(=O)CCF,N[S](=O)=O + [CH2]CF,312.2
carboxymethyl,NS(=O)(=O)CCC(=O)O,N[S](=O)=O + [CH2]CC(=O)O,314.7
methylsulfonyl,CS(=O)(=O)CS(N)(=O)=O,[CH2]S(C)(=O)=O + N[S](=O)=O,315.4
H,CS(N)(=O)=O,[CH3] + N[S](=O)=O,315.8
dihydroxyboryl,NS(=O)(=O)CB(O)O,N[S](=O)=O + [CH2]B(O)O,316.2
allyl,C=CCCS(N)(=O)=O,[CH2]CC=C + N[S](=O)=O,316.5
ethyl,CCCS(N)(=O)=O,[CH2]CC + N[S](=O)=O,316.8
trimethylsilyl,C[Si](C)(C)CS(N)(=O)=O,[CH2][Si](C)(C)C + N[S](=O)=O,317.5
aminomethyl,NCCS(N)(=O)=O,[CH2]CN + N[S](=O)=O,318.9
benzyl,NS(=O)(=O)CCc1ccccc1,N[S](=O)=O + [CH2]Cc1ccccc1,320.3

## Deprotonation enthalpy

substituent,molecule,product,deprotonation enthalpy (kJ/mol)
nitro,CCC(=O)c1cccc([N+](=O)[O-])c1,C[CH-]C(=O)c1cccc([N+](=O)[O-])c1,1469.9
cyano,CCC(=O)c1cccc(C#N)c1,C[CH-]C(=O)c1cccc(C#N)c1,1471.8
methylsulfonyl,CCC(=O)c1cccc(S(C)(=O)=O)c1,C[CH-]C(=O)c1cccc(S(C)(=O)=O)c1,1474.3
formyl,CCC(=O)c1cccc(C=O)c1,C[CH-]C(=O)c1cccc(C=O)c1,1483.1
trifluoromethyl,CCC(=O)c1cccc(C(F)(F)F)c1,C[CH-]C(=O)c1cccc(C(F)(F)F)c1,1484.2
carbamoyl,CCC(=O)c1cccc(C(N)=O)c1,C[CH-]C(=O)c1cccc(C(N)=O)c1,1485.6
acetyl,CCC(=O)c1cccc(C(C)=O)c1,C[CH-]C(=O)c1cccc(C(C)=O)c1,1487.9
bromo,CCC(=O)c1cccc(Br)c1,C[CH-]C(=O)c1cccc(Br)c1,1491.8
carboxy,CCC(=O)c1cccc(C(=O)O)c1,C[CH-]C(=O)c1cccc(C(=O)O)c1,1491.9
chloro,CCC(=O)c1cccc(Cl)c1,C[CH-]C(=O)c1cccc(Cl)c1,1493.7
methoxycarbonyl,CCC(=O)c1cccc(C(=O)OC)c1,C[CH-]C(=O)c1cccc(C(=O)OC)c1,1496.6
acetamido,CCC(=O)c1cccc(NC(C)=O)c1,C[CH-]C(=O)c1cccc(NC(C)=O)c1,1496.8
fluoro,CCC(=O)c1cccc(F)c1,C[CH-]C(=O)c1cccc(F)c1,1497.6
acetoxy,CCC(=O)c1cccc(OC(C)=O)c1,C[CH-]C(=O)c1cccc(OC(C)=O)c1,1498.0
mercapto,CCC(=O)c1cccc(S)c1,C[CH-]C(=O)c1cccc(S)c1,1499.0
ethynyl,C#Cc1cccc(C(=O)CC)c1,C#Cc1cccc(C(=O)[CH-]C)c1,1499.5
hydroxymethyl,CCC(=O)c1cccc(CO)c1,C[CH-]C(=O)c1cccc(CO)c1,1501.1
methylthio,CCC(=O)c1cccc(SC)c1,C[CH-]C(=O)c1cccc(SC)c1,1503.3
phenyl,CCC(=O)c1cccc(-c2ccccc2)c1,C[CH-]C(=O)c1cccc(-c2ccccc2)c1,1505.2
hydroxy,CCC(=O)c1cccc(O)c1,C[CH-]C(=O)c1cccc(O)c1,1506.0
aminomethyl,CCC(=O)c1cccc(CN)c1,C[CH-]C(=O)c1cccc(CN)c1,1506.9
vinyl,C=Cc1cccc(C(=O)CC)c1,C=Cc1cccc(C(=O)[CH-]C)c1,1507.3
benzyl,CCC(=O)c1cccc(Cc2ccccc2)c1,C[CH-]C(=O)c1cccc(Cc2ccccc2)c1,1508.3
methoxy,CCC(=O)c1cccc(OC)c1,C[CH-]C(=O)c1cccc(OC)c1,1511.0
tert-butyl,CCC(=O)c1cccc(C(C)(C)C)c1,C[CH-]C(=O)c1cccc(C(C)(C)C)c1,1513.2
cyclopropyl,CCC(=O)c1cccc(C2CC2)c1,C[CH-]C(=O)c1cccc(C2CC2)c1,1513.7
isopropyl,CCC(=O)c1cccc(C(C)C)c1,C[CH-]C(=O)c1cccc(C(C)C)c1,1514.1
H,CCC(=O)c1ccccc1,C[CH-]C(=O)c1ccccc1,1514.5
ethyl,CCC(=O)c1cccc(CC)c1,C[CH-]C(=O)c1cccc(CC)c1,1515.7
methyl,CCC(=O)c1cccc(C)c1,C[CH-]C(=O)c1cccc(C)c1,1516.8
amino,CCC(=O)c1cccc(N)c1,C[CH-]C(=O)c1cccc(N)c1,1518.9
dimethylamino,CCC(=O)c1cccc(N(C)C)c1,C[CH-]C(=O)c1cccc(N(C)C)c1,1520.8